Calculated effects of one substituent (gas phase, 298.15 K, machine-learned potential, ±0.03 eV)

Bond dissociation enthalpy

| substituent | molecule | product | bond dissociation enthalpy (eV) |
| --- | --- | --- | --- |
| phenyl | CC(=O)Oc1ccc(-c2ccccc2)cc1 | CC(=O)Oc1c[c]c(-c2ccccc2)cc1 + [H] | 4.889 |
| acetyl | CC(=O)Oc1ccc(C(C)=O)cc1 | CC(=O)Oc1c[c]c(C(C)=O)cc1 + [H] | 4.857 |
| azidocarbonyl | CC(=O)Oc1ccc(C(=O)N=[N+]=[N-])cc1 | CC(=O)Oc1c[c]c(C(=O)N=[N+]=[N-])cc1 + [H] | 4.932 |
| dimethoxyphosphoryloxy | COP(=O)(OC)Oc1ccc(OC(C)=O)cc1 | COP(=O)(OC)Oc1[c]cc(OC(C)=O)cc1 + [H] | 4.993 |
| sulfooxy | CC(=O)Oc1ccc(OS(=O)(=O)O)cc1 | CC(=O)Oc1c[c]c(OS(=O)(=O)O)cc1 + [H] | 5.023 |
| acetoxy | CC(=O)Oc1ccc(OC(C)=O)cc1 | CC(=O)Oc1[c]cc(OC(C)=O)cc1 + [H] | 4.939 |
| vinyl | C=Cc1ccc(OC(C)=O)cc1 | C=Cc1[c]cc(OC(C)=O)cc1 + [H] | 4.872 |
| nitrosooxy | CC(=O)Oc1ccc(ON=O)cc1 | CC(=O)Oc1c[c]c(ON=O)cc1 + [H] | 4.956 |
| hydroxy | CC(=O)Oc1ccc(O)cc1 | CC(=O)Oc1c[c]c(O)cc1 + [H] | 4.920 |
| carboxymethyl | CC(=O)Oc1ccc(CC(=O)O)cc1 | CC(=O)Oc1c[c]c(CC(=O)O)cc1 + [H] | 4.898 |
| 4-pyridyl | CC(=O)Oc1ccc(-c2ccncc2)cc1 | CC(=O)Oc1c[c]c(-c2ccncc2)cc1 + [H] | 4.896 |
| diazomethyl | CC(=O)Oc1ccc(C=[N+]=[N-])cc1 | CC(=O)Oc1c[c]c(C=[N+]=[N-])cc1 + [H] | 4.914 |
| methyl | CC(=O)Oc1ccc(C)cc1 | CC(=O)Oc1c[c]c(C)cc1 + [H] | 4.888 |
| benzyl | CC(=O)Oc1ccc(Cc2ccccc2)cc1 | CC(=O)Oc1c[c]c(Cc2ccccc2)cc1 + [H] | 4.891 |
| methoxy | COc1ccc(OC(C)=O)cc1 | COc1[c]cc(OC(C)=O)cc1 + [H] | 4.889 |
| carbamoyl | CC(=O)Oc1ccc(C(N)=O)cc1 | CC(=O)Oc1c[c]c(C(N)=O)cc1 + [H] | 4.815 |
| fluoro | CC(=O)Oc1ccc(F)cc1 | CC(=O)Oc1c[c]c(F)cc1 + [H] | 5.001 |
| methylsulfonyl | CC(=O)Oc1ccc(S(C)(=O)=O)cc1 | CC(=O)Oc1c[c]c(S(C)(=O)=O)cc1 + [H] | 4.970 |
| cyclopropyl | CC(=O)Oc1ccc(C2CC2)cc1 | CC(=O)Oc1c[c]c(C2CC2)cc1 + [H] | 4.901 |

| substituent | molecule | product | bond dissociation enthalpy (eV) |
| --- | --- | --- | --- |
| dihydroxyboryl | OB(O)C(Cl)CCOC(F)(F)F | [CH2]C(Cl)B(O)O + [CH2]OC(F)(F)F | 3.996 |
| nitro | O=[N+]([O-])C(Cl)CCOC(F)(F)F | [CH2]C(Cl)[N+](=O)[O-] + [CH2]OC(F)(F)F | 3.953 |
| chloromethyl | FC(F)(F)OCCC(Cl)CCl | [CH2]OC(F)(F)F + [CH2]C(Cl)CCl | 3.958 |
| cyclobutyl | FC(F)(F)OCCC(Cl)C1CCC1 | [CH2]OC(F)(F)F + [CH2]C(Cl)C1CCC1 | 3.942 |
| methylthio | CSC(Cl)CCOC(F)(F)F | [CH2]C(Cl)SC + [CH2]OC(F)(F)F | 3.964 |
| H | FC(F)(F)OCCCCl | [CH2]OC(F)(F)F + [CH2]CCl | 3.952 |

Deprotonation enthalpy

| substituent | molecule | product | deprotonation enthalpy (eV) |
| --- | --- | --- | --- |
| benzyl | COP(=O)(CC(=O)CCc1ccccc1)OC | COP(=O)([CH-]C(=O)CCc1ccccc1)OC | 14.752 |
| mercapto | COP(=O)(CC(=O)CS)OC | COP(=O)([CH-]C(=O)CS)OC | 14.673 |
| vinyl | C=CCC(=O)CP(=O)(OC)OC | C=CCC(=O)[CH-]P(=O)(OC)OC | 14.909 |
| acetamido | COP(=O)(CC(=O)CNC(C)=O)OC | COP(=O)([CH-]C(=O)CNC(C)=O)OC | 14.672 |
| tert-butyl | COP(=O)(CC(=O)CC(C)(C)C)OC | COP(=O)([CH-]C(=O)CC(C)(C)C)OC | 15.004 |
| H | COP(=O)(CC(C)=O)OC | COP(=O)([CH-]C(C)=O)OC | 14.994 |
| methylthio | COP(=O)(CC(=O)CSC)OC | COP(=O)([CH-]C(=O)CSC)OC | 14.809 |
| cyclopropyl | COP(=O)(CC(=O)CC1CC1)OC | COP(=O)([CH-]C(=O)CC1CC1)OC | 14.891 |